Reaction energies (calculated, isolated molecules, 298.15 K, ±2 kJ/mol)

| reaction | type | ΔH (kJ/mol) | Gibbs energy of reaction (kJ/mol) |
| --- | --- | --- | --- |
| CC(C)CC=CCCN + C -> CCC=CCC(C)C + CN | exchange of groups with methane | 22 | 13 |
| CC(C)CC=CCCN + Br -> CC(C)CCC(Br)CCN | addition of hydrogen bromide to the C=C bond | -72 | -24 |
| CC(C)CC=CCCN + ClCl -> CC(C)CC=CCC(N)Cl + Cl | chlorination of a saturated carbon | -152 | -148 |
| CC(C)CC=CCCN + BrBr -> CC(C)CC(Br)C(Br)CCN | addition of bromine to the C=C bond | -121 | -69 |
| CC(C)CC=CCCN + Cl -> CC(C)CCC(Cl)CCN | addition of hydrogen chloride to the C=C bond | -64 | -17 |
| CC(C)CC=CCCN + O -> CC(C)CC(O)CCCN | addition of water to the C=C bond | -36 | 10 |
| CC(C)CC=CCCN + ClCl -> CC(CCl)CC=CCCN + Cl | chlorination of a saturated carbon | -120 | -114 |
| CC(C)CC=CCCN + O -> CC(C)CCC(O)CCN | addition of water to the C=C bond | -39 | 14 |
| CC(C)CC=CCF + Br -> CC(C)CCC(Br)CF | addition of hydrogen bromide to the C=C bond | -72 | -23 |
| CC(C)CC=CCF + C=CC=C -> CC(C)CC1CC=CCC1CF | Diels-Alder reaction with 1,3-butadiene | -162 | -97 |
| CC(C)CC=CCF + Cl -> CC(C)CCC(Cl)CF | addition of hydrogen chloride to the C=C bond | -63 | -15 |
| CC(C)CC=CCF + ClCl -> CC(C)(Cl)CC=CCF + Cl | chlorination of a saturated carbon | -140 | -136 |
| CC(C)CC=CCF + [H][H] -> CC(C)CCCCF | hydrogenation of the C=C bond | -119 | -82 |
| CC(C)CC=CCF + C -> C=CCC(C)C + CCF | exchange of groups with methane | 14 | 7 |
| CC(C)CC=CCF + Cl -> CC(C)CC(Cl)CCF | addition of hydrogen chloride to the C=C bond | -65 | -18 |
| CC(C)CC=CCF + O -> CC(C)CC(O)CCF | addition of water to the C=C bond | -48 | 2 |
| CC=CCC(=O)OO + CSC -> CC=CCC(=O)O + CS(C)=O | oxidation of dimethyl sulfide by the hydroperoxide | -199 | -200 |
| CC=CCC(=O)OO + [H][H] -> CC=CCC(=O)O + O | reduction of the hydroperoxide with hydrogen | -327 | -338 |
| CC=CCC(=O)OO + Br -> CC(Br)CCC(=O)OO | addition of hydrogen bromide to the C=C bond | -77 | -29 |
| CC=CCC(=O)OO + ClCl -> O=C(CC=CCCl)OO + Cl | chlorination of a saturated carbon | -112 | -110 |
| CC=CCC(=O)OO + BrBr -> CC(Br)C(Br)CC(=O)OO | addition of bromine to the C=C bond | -121 | -70 |
| CC=CCC(=O)OO + Br -> CCC(Br)CC(=O)OO | addition of hydrogen bromide to the C=C bond | -70 | -23 |
| CC=CCC(=O)OO + C -> C=CC + CCC(=O)OO | exchange of groups with methane | 17 | 9 |
| CC=CCC(=O)OO + [H][H] -> CCCCC(=O)OO | hydrogenation of the C=C bond | -121 | -84 |
| CC=CCC=[N+]=[N-] + [H][H] -> CCCCC=[N+]=[N-] | hydrogenation of the C=C bond | -117 | -79 |
| CC=CCC=[N+]=[N-] + O -> CC=CCCO + N#N | exchange of diazo nitrogen for water | -245 | -240 |
| CC=CCC=[N+]=[N-] + ClCl -> [N-]=[N+]=CCC=CCCl + Cl | chlorination of a saturated carbon | -114 | -111 |
| CC=CCC=[N+]=[N-] + O -> CC(O)CCC=[N+]=[N-] | addition of water to the C=C bond | -46 | 4 |
| CC=CCC=[N+]=[N-] + Br -> CCC(Br)CC=[N+]=[N-] | addition of hydrogen bromide to the C=C bond | -74 | -27 |
| CC=CCC=[N+]=[N-] + Br -> CC(Br)CCC=[N+]=[N-] | addition of hydrogen bromide to the C=C bond | -76 | -26 |
| CC=CCC=[N+]=[N-] + Cl -> CC(Cl)CCC=[N+]=[N-] | addition of hydrogen chloride to the C=C bond | -68 | -19 |
| CC=CCC=[N+]=[N-] + BrBr -> CC(Br)C(Br)CC=[N+]=[N-] | addition of bromine to the C=C bond | -124 | -71 |
| CC=CCN=[N+]=[N-] + C -> CC=CC + CN=[N+]=[N-] | exchange of groups with methane | 19 | 12 |
| CC=CCN=[N+]=[N-] + [H][H] -> CC=CCN + N#N | reduction of the azide with hydrogen | -316 | -323 |
| CC=CCN=[N+]=[N-] + Cl -> CC(Cl)CCN=[N+]=[N-] | addition of hydrogen chloride to the C=C bond | -67 | -20 |
| CC=CCN=[N+]=[N-] + Br -> CCC(Br)CN=[N+]=[N-] | addition of hydrogen bromide to the C=C bond | -69 | -22 |
| CC=CCN=[N+]=[N-] + ClCl -> [N-]=[N+]=NCC=CCCl + Cl | chlorination of a saturated carbon | -112 | -110 |
| CC=CCN=[N+]=[N-] + O -> CCC(O)CN=[N+]=[N-] | addition of water to the C=C bond | -46 | 3 |
| CC=CCN=[N+]=[N-] + BrBr -> CC(Br)C(Br)CN=[N+]=[N-] | addition of bromine to the C=C bond | -116 | -65 |
| CC=CCN=[N+]=[N-] + Cl -> CCC(Cl)CN=[N+]=[N-] | addition of hydrogen chloride to the C=C bond | -61 | -14 |
| CC=CCON=O + Br -> CCC(Br)CON=O | addition of hydrogen bromide to the C=C bond | -68 | -22 |
| CC=CCON=O + O -> CC(O)CCON=O | addition of water to the C=C bond | -48 | 0 |
| CC=CCON=O + Cl -> CCC(Cl)CON=O | addition of hydrogen chloride to the C=C bond | -64 | -18 |
| CC=CCON=O + O -> CC=CCO + O=NO | hydrolysis of the nitrite | 22 | 18 |
| CC=CCON=O + ClCl -> CC=CC(Cl)ON=O + Cl | chlorination of a saturated carbon | -128 | -126 |
| CC=CCON=O + O -> CCC(O)CON=O | addition of water to the C=C bond | -47 | 1 |
| CC=CCON=O + BrBr -> CC(Br)C(Br)CON=O | addition of bromine to the C=C bond | -120 | -68 |
| CC=CCON=O + C -> C=CCON=O + CC | exchange of groups with methane | 23 | 21 |